Deprotonation enthalpies, calculated (gas phase, 298.15 K, ±0.02 eV):

**C#CCC(CCC)N=O**

{"ion_formed": "[C-]#CCC(CCC)N=O", "atom": "C", "deprotonation_enthalpy_ev": 16.127}

**O=CC(=O)O**

{"ion_formed": "O=CC(=O)[O-]", "atom": "O", "deprotonation_enthalpy_ev": 14.435}

**CSc1csc(S)n1**

{"ion_formed": "CSc1csc([S-])n1", "atom": "S", "deprotonation_enthalpy_ev": 14.139}

**CCC(=O)OCC1CC1**

{"ion_formed": "C[CH-]C(=O)OCC1CC1", "atom": "C", "deprotonation_enthalpy_ev": 16.133}